## Calculated bond dissociation enthalpy by substituent (gas phase, 298.15 K, ±2 kJ/mol)

{"substituent": "benzyl", "molecule": "O=C(NCBr)NCCc1ccccc1", "product": "[NH]C(=O)NCBr + [CH2]Cc1ccccc1", "bond_dissociation_enthalpy_kj_per_mol": 397.2}
{"substituent": "acetamido", "molecule": "CC(=O)NCNC(=O)NCBr", "product": "[CH2]NC(C)=O + [NH]C(=O)NCBr", "bond_dissociation_enthalpy_kj_per_mol": 382.1}
{"substituent": "acetoxy", "molecule": "CC(=O)OCNC(=O)NCBr", "product": "[CH2]OC(C)=O + [NH]C(=O)NCBr", "bond_dissociation_enthalpy_kj_per_mol": 403.3}
{"substituent": "ethyl", "molecule": "CCCNC(=O)NCBr", "product": "[CH2]CC + [NH]C(=O)NCBr", "bond_dissociation_enthalpy_kj_per_mol": 389.2}
{"substituent": "trifluoromethyl", "molecule": "O=C(NCBr)NCC(F)(F)F", "product": "[NH]C(=O)NCBr + [CH2]C(F)(F)F", "bond_dissociation_enthalpy_kj_per_mol": 389.8}
{"substituent": "methoxy", "molecule": "COCNC(=O)NCBr", "product": "[CH2]OC + [NH]C(=O)NCBr", "bond_dissociation_enthalpy_kj_per_mol": 389.8}
{"substituent": "hydroxy", "molecule": "O=C(NCO)NCBr", "product": "[NH]C(=O)NCBr + [CH2]O", "bond_dissociation_enthalpy_kj_per_mol": 396.8}
{"substituent": "formyl", "molecule": "O=CCNC(=O)NCBr", "product": "[CH2]C=O + [NH]C(=O)NCBr", "bond_dissociation_enthalpy_kj_per_mol": 360.5}
{"substituent": "phenyl", "molecule": "O=C(NCBr)NCc1ccccc1", "product": "[NH]C(=O)NCBr + [CH2]c1ccccc1", "bond_dissociation_enthalpy_kj_per_mol": 335.4}
{"substituent": "H", "molecule": "CNC(=O)NCBr", "product": "[CH3] + [NH]C(=O)NCBr", "bond_dissociation_enthalpy_kj_per_mol": 381.6}
{"substituent": "aminomethyl", "molecule": "NCCNC(=O)NCBr", "product": "[CH2]CN + [NH]C(=O)NCBr", "bond_dissociation_enthalpy_kj_per_mol": 394.5}
{"substituent": "tert-butyl", "molecule": "CC(C)(C)CNC(=O)NCBr", "product": "[CH2]C(C)(C)C + [NH]C(=O)NCBr", "bond_dissociation_enthalpy_kj_per_mol": 394.1}

{"substituent": "4-chlorophenyl", "molecule": "CN(C)CC(=O)CC(O)c1ccc(Cl)cc1", "product": "CN(C)C[C]=O + [CH2]C(O)c1ccc(Cl)cc1", "bond_dissociation_enthalpy_kj_per_mol": 361.9}
{"substituent": "methylthio", "molecule": "CSC(O)CC(=O)CN(C)C", "product": "[CH2]C(O)SC + CN(C)C[C]=O", "bond_dissociation_enthalpy_kj_per_mol": 354.0}
{"substituent": "methyl", "molecule": "CC(O)CC(=O)CN(C)C", "product": "[CH2]C(C)O + CN(C)C[C]=O", "bond_dissociation_enthalpy_kj_per_mol": 357.1}
{"substituent": "H", "molecule": "CN(C)CC(=O)CCO", "product": "CN(C)C[C]=O + [CH2]CO", "bond_dissociation_enthalpy_kj_per_mol": 354.9}
{"substituent": "aminomethyl", "molecule": "CN(C)CC(=O)CC(O)CN", "product": "CN(C)C[C]=O + [CH2]C(O)CN", "bond_dissociation_enthalpy_kj_per_mol": 352.5}
{"substituent": "hydroxy", "molecule": "CN(C)CC(=O)CC(O)O", "product": "CN(C)C[C]=O + [CH2]C(O)O", "bond_dissociation_enthalpy_kj_per_mol": 360.2}
{"substituent": "trifluoromethoxy", "molecule": "CN(C)CC(=O)CC(O)OC(F)(F)F", "product": "CN(C)C[C]=O + [CH2]C(O)OC(F)(F)F", "bond_dissociation_enthalpy_kj_per_mol": 366.3}

{"substituent": "acetamido", "molecule": "COC(=O)c1ccc(NC(C)=O)nn1", "product": "COC(=O)c1c[c]c(NC(C)=O)nn1 + [H]", "bond_dissociation_enthalpy_kj_per_mol": 473.1}
{"substituent": "carbamoyl", "molecule": "COC(=O)c1ccc(C(N)=O)nn1", "product": "COC(=O)c1c[c]c(C(N)=O)nn1 + [H]", "bond_dissociation_enthalpy_kj_per_mol": 480.4}
{"substituent": "methoxy", "molecule": "COC(=O)c1ccc(OC)nn1", "product": "COC(=O)c1c[c]c(OC)nn1 + [H]", "bond_dissociation_enthalpy_kj_per_mol": 473.7}
{"substituent": "methylsulfonyl", "molecule": "COC(=O)c1ccc(S(C)(=O)=O)nn1", "product": "COC(=O)c1c[c]c(S(C)(=O)=O)nn1 + [H]", "bond_dissociation_enthalpy_kj_per_mol": 479.1}
{"substituent": "methyl", "molecule": "COC(=O)c1ccc(C)nn1", "product": "COC(=O)c1c[c]c(C)nn1 + [H]", "bond_dissociation_enthalpy_kj_per_mol": 464.7}
{"substituent": "chloro", "molecule": "COC(=O)c1ccc(Cl)nn1", "product": "COC(=O)c1c[c]c(Cl)nn1 + [H]", "bond_dissociation_enthalpy_kj_per_mol": 473.5}
{"substituent": "H", "molecule": "COC(=O)c1cccnn1", "product": "COC(=O)c1c[c]cnn1 + [H]", "bond_dissociation_enthalpy_kj_per_mol": 467.6}
{"substituent": "mercapto", "molecule": "COC(=O)c1ccc(S)nn1", "product": "COC(=O)c1c[c]c(S)nn1 + [H]", "bond_dissociation_enthalpy_kj_per_mol": 468.1}
{"substituent": "ethyl", "molecule": "CCc1ccc(C(=O)OC)nn1", "product": "CCc1[c]cc(C(=O)OC)nn1 + [H]", "bond_dissociation_enthalpy_kj_per_mol": 465.0}
{"substituent": "acetoxy", "molecule": "COC(=O)c1ccc(OC(C)=O)nn1", "product": "COC(=O)c1c[c]c(OC(C)=O)nn1 + [H]", "bond_dissociation_enthalpy_kj_per_mol": 471.6}
{"substituent": "cyclopropyl", "molecule": "COC(=O)c1ccc(C2CC2)nn1", "product": "COC(=O)c1c[c]c(C2CC2)nn1 + [H]", "bond_dissociation_enthalpy_kj_per_mol": 466.3}
{"substituent": "hydroxy", "molecule": "COC(=O)c1ccc(O)nn1", "product": "COC(=O)c1c[c]c(O)nn1 + [H]", "bond_dissociation_enthalpy_kj_per_mol": 474.7}